Reaction enthalpies from bond strengths, calculated (gas phase, 298.15 K, bond dissociation enthalpies in kJ/mol, ±2 kJ/mol):

CCC1CCCCC1C(=O)O + ClCl (chlorine) → CCCl (chloroethane) + O=C(O)C1CCCCC1Cl: ΔH -102.3 kJ/mol
  broken: C-C in CCC1CCCCC1C(=O)O 369.4, Cl-Cl in ClCl (chlorine) 242.0
  formed: C-Cl in CCCl (chloroethane) 354.2, C-Cl in O=C(O)C1CCCCC1Cl 359.5

O=[N+]([O-])CC#CCS + F (hydrogen fluoride) → O=[N+]([O-])CF + C#CCS: ΔH 61.2 kJ/mol
  broken: C-C in O=[N+]([O-])CC#CCS 504.3, F-H in F (hydrogen fluoride) 570.3
  formed: C-F in O=[N+]([O-])CF 455.2, C-H in C#CCS 558.2